## Computed proton affinities (gas phase, 298.15 K, ±0.5 kcal/mol)

### CNS(=O)(=O)C[N+](=O)[O-]

ion formed: atom | proton affinity (kcal/mol)
- CNS(=O)(=[OH+])C[N+](=O)[O-]: O | 182.5

### CNS(=O)(=O)Cc1ccccc1

- CNS(=O)(=[OH+])Cc1ccccc1: O | 197.9

### CNS(C)(=O)=O

- CNS(C)(=O)=[OH+]: O | 191.3